Computed enthalpies of homolysis of NC1C(F)CC1(N)O (isolated molecules, 298.15 K, some bonds left out, machine-learned potential, ±1.9 kJ/mol)

| bond | radicals formed | enthalpy of homolysis (kJ/mol) |
| --- | --- | --- |
| C-N | NC1[C](O)CC1F + [NH2] | 383.9 |
| C-N | [NH2] + NC1(O)[CH]C(F)C1 | 387.5 |
| C-H | N[C]1C(F)CC1(N)O + [H] | 394.6 |
| C-O | N[C]1CC(F)C1N + [OH] | 407.0 |
| C-H | NC1[C](F)CC1(N)O + [H] | 419.7 |
| N-H | [NH]C1(O)CC(F)C1N + [H] | 422.5 |
| N-H | [NH]C1C(F)CC1(N)O + [H] | 426.0 |
| C-H | NC1C(F)[CH]C1(N)O + [H] | 431.2 |
| C-F | NC1[CH]CC1(N)O + [F] | 485.1 |